Computed bond dissociation enthalpy by substituent (gas phase, 298.15 K, ±2 kJ/mol)

substituent: molecule, product, bond dissociation enthalpy (kJ/mol)
phenyl: CC(=O)Nc1ccc(-c2ccccc2)cc1, CC(=O)Nc1[c]cc(-c2ccccc2)cc1 + [H], 474.2
methylsulfonyloxy: CC(=O)Nc1ccc(OS(C)(=O)=O)cc1, CC(=O)Nc1[c]cc(OS(C)(=O)=O)cc1 + [H], 475.4
azidocarbonyl: CC(=O)Nc1ccc(C(=O)N=[N+]=[N-])cc1, CC(=O)Nc1[c]cc(C(=O)N=[N+]=[N-])cc1 + [H], 474.1
mercapto: CC(=O)Nc1ccc(S)cc1, CC(=O)Nc1[c]cc(S)cc1 + [H], 472.7
formyl: CC(=O)Nc1ccc(C=O)cc1, CC(=O)Nc1[c]cc(C=O)cc1 + [H], 472.6

H: C=CCOC(=O)CCC, C=CCO[C]=O + [CH2]CC, 391.8
acetyl: C=CC(OC(=O)CCC)C(C)=O, C=CC(O[C]=O)C(C)=O + [CH2]CC, 398.4
cyclobutyl: C=CC(OC(=O)CCC)C1CCC1, C=CC(O[C]=O)C1CCC1 + [CH2]CC, 389.5
methoxymethyl: C=CC(COC)OC(=O)CCC, C=CC(COC)O[C]=O + [CH2]CC, 391.8
hydroxymethyl: C=CC(CO)OC(=O)CCC, C=CC(CO)O[C]=O + [CH2]CC, 392.0

trifluoromethyl: CC(=O)CNC(=O)NCC(F)(F)F, CC(=O)[CH]NC(=O)NCC(F)(F)F + [H], 338.7
nitro: CC(=O)CNC(=O)NC[N+](=O)[O-], CC(=O)[CH]NC(=O)NC[N+](=O)[O-] + [H], 342.7
formyl: CC(=O)CNC(=O)NCC=O, CC(=O)[CH]NC(=O)NCC=O + [H], 335.2
acetamido: CC(=O)CNC(=O)NCNC(C)=O, CC(=O)[CH]NC(=O)NCNC(C)=O + [H], 336.2
cyano: CC(=O)CNC(=O)NCC#N, CC(=O)[CH]NC(=O)NCC#N + [H], 340.9